Bond dissociation enthalpy by substituent, calculated (gas phase, 298.15 K, from a machine-learned potential, ±2 kJ/mol)

substituent  molecule                 product                       bond dissociation enthalpy (kJ/mol)
amino        NCOC(=O)NCC(N)=O         NC[O] + NC(=O)CN[C]=O         415.8
acetyl       CC(=O)COC(=O)NCC(N)=O    CC(=O)C[O] + NC(=O)CN[C]=O    422.1
isopropyl    CC(C)COC(=O)NCC(N)=O     CC(C)C[O] + NC(=O)CN[C]=O     418.8
chloro       NC(=O)CNC(=O)OCCl        NC(=O)CN[C]=O + [O]CCl        405.2
tert-butyl   CC(C)(C)COC(=O)NCC(N)=O  CC(C)(C)C[O] + NC(=O)CN[C]=O  415.9
ethyl        CCCOC(=O)NCC(N)=O        CCC[O] + NC(=O)CN[C]=O        418.7
aminomethyl  NCCOC(=O)NCC(N)=O        NCC[O] + NC(=O)CN[C]=O        416.1
phenyl       NC(=O)CNC(=O)OCc1ccccc1  NC(=O)CN[C]=O + [O]Cc1ccccc1  419.9
H            COC(=O)NCC(N)=O          C[O] + NC(=O)CN[C]=O          418.9
bromo        NC(=O)CNC(=O)OCBr        NC(=O)CN[C]=O + [O]CBr        405.1
formyl       NC(=O)CNC(=O)OCC=O       NC(=O)CN[C]=O + [O]CC=O       423.2
vinyl        C=CCOC(=O)NCC(N)=O       C=CC[O] + NC(=O)CN[C]=O       417.9